Geometry and vibrations, computed (gas phase, Å, at the energy minimum)

**CSc1nc(F)cc2c(C(F)(F)F)nc(C)nc12, C10H7F4N3S**

25
C10H7F4N3S
C 2.5888 0.3426 2.1835
C 0.5966 0.5623 0.6117
H -2.7327 1.8416 -3.1125
C 1.5661 -0.2675 1.2410
H -4.0756 0.6809 -3.2672
C 0.7257 -2.1221 0.2049
H 1.0917 2.5506 1.4039
N -1.4055 1.9224 -0.7709
F 3.3151 1.2683 1.5429
C -0.2790 -0.1306 -0.2387
F 3.4162 -0.5522 2.6853
C -3.3529 1.1229 -2.5860
S -2.3578 -0.2486 -1.9853
H 0.7535 -4.0950 0.9886
C -0.5541 2.5372 0.0519
H 1.8284 -3.8418 -0.3729
N 1.6370 -1.5537 1.0523
C -1.2865 0.6224 -0.9259
C 0.4551 1.9599 0.7668
F -0.7475 3.8498 0.1532
H -3.8633 1.6153 -1.7645
H 0.0747 -3.9565 -0.6511
N -0.2119 -1.4679 -0.4373
F 1.9737 0.9581 3.2021
C 0.8441 -3.5982 0.0242

Harmonic vibrations (cm^-1): 38, 45, 81, 95, 110, 118, 154, 155, 178, 187, 227, 228, 251, 302, 302, 353, 390, 429, 450, 466, 508, 518, 555, 590, 612, 647, 674, 682, 726, 741, 745, 825, 841, 856, 865, 931, 970, 981, 993, 1036, 1067, 1098, 1175, 1182, 1227, 1235, 1279, 1346, 1353, 1363, 1404, 1411, 1436, 1462, 1466, 1479, 1487, 1489, 1504, 1586, 1643, 1646, 3057, 3062, 3125, 3162, 3166, 3172, 3245
Zero-point energy: 103.2 kcal/mol
Entropy at 298.15 K (vibrations below 60 cm^-1 counted as 60): 535.9 J/(mol K)
Rotational constants (GHz): 0.569, 0.284, 0.196

**CSc1nc(F)nc(NC(=O)N[C@@H]2CSc3cnsc32)n1, C10H9FN6OS3**

30
C10H9FN6OS3
N -2.9800 2.4485 1.3046
C 0.6835 -3.2897 -3.0097
S -1.8211 2.8917 0.2178
N 0.0718 -1.4283 -1.2671
C 2.1866 0.5743 -0.7454
N 2.2084 -0.5482 -1.5946
H -2.1775 -0.1249 -0.3262
H 1.7408 2.5223 2.7203
C -2.4329 1.7781 2.3029
S 0.1760 0.7570 3.1611
O 3.1930 1.2460 -0.6322
N -0.5242 -3.3705 -2.4968
C -0.7762 -2.3964 -1.6142
N 1.6294 -2.4091 -2.7716
H -1.4965 -1.1778 0.9500
N 1.0173 0.8290 -0.1255
C 1.4880 1.5997 2.2009
H 1.4554 2.7806 0.3933
C -2.2945 -1.0566 0.2219
H -3.2555 -1.0531 0.7311
C 1.2604 -1.4831 -1.8765
C -1.0305 1.6011 2.2114
C 0.9171 1.9306 0.8082
S -2.3530 -2.4619 -0.8997
H 3.0884 -0.6702 -2.0704
F 0.9904 -4.2201 -3.8827
C -0.5344 2.1901 1.0780
H -3.0678 1.4253 3.1022
H 0.2710 0.1516 -0.2247
H 2.3667 0.9642 2.1336

Harmonic vibrations (cm^-1): 23, 26, 51, 55, 86, 94, 100, 139, 164, 167, 192, 209, 226, 230, 233, 255, 288, 307, 380, 394, 406, 458, 464, 528, 547, 566, 602, 618, 634, 655, 664, 684, 701, 723, 738, 752, 759, 772, 778, 827, 832, 892, 897, 948, 978, 985, 991, 993, 1009, 1024, 1095, 1128, 1160, 1198, 1228, 1241, 1256, 1273, 1321, 1330, 1331, 1360, 1373, 1396, 1438, 1442, 1470, 1471, 1486, 1533, 1547, 1562, 1603, 1635, 1776, 3050, 3076, 3103, 3150, 3152, 3152, 3214, 3489, 3617
Zero-point energy: 128.2 kcal/mol
Entropy at 298.15 K (vibrations below 60 cm^-1 counted as 60): 591.3 J/(mol K)
Rotational constants (GHz): 0.384, 0.168, 0.137